Enthalpies of homolysis, calculated (gas phase, 298.15 K, machine-learned potential, ±0.02 eV)

CP(C)C(Cl)CCO

bond: radicals formed, enthalpy of homolysis (eV)
C-P: C[P]C + OCC[CH]Cl, 3.092
C-P: [CH3] + C[P]C(Cl)CCO, 3.261
C-Cl: CP(C)[CH]CCO + [Cl], 3.441
C-C: CP(C)[CH]Cl + [CH2]CO, 3.717
C-C: [CH2]C(Cl)P(C)C + [CH2]O, 3.780
C-H: CP(C)[C](Cl)CCO + [H], 3.985
C-H: CP(C)C(Cl)C[CH]O + [H], 4.095
C-O: [CH2]CC(Cl)P(C)C + [OH], 4.125
C-H: [CH2]P(C)C(Cl)CCO + [H], 4.276
C-H: CP(C)C(Cl)[CH]CO + [H], 4.318
O-H: CP(C)C(Cl)CC[O] + [H], 4.558

CP(C)CCC(Cl)P(C)C

C-P: CP(C)CC[CH]Cl + C[P]C, 3.070
C-P: C[P]C + [CH2]CC(Cl)P(C)C, 3.172
C-P: [CH3] + C[P]CCC(Cl)P(C)C, 3.225
C-P: C[P]C(Cl)CCP(C)C + [CH3], 3.256
C-Cl: CP(C)[CH]CCP(C)C + [Cl], 3.513
C-C: [CH2]CP(C)C + CP(C)[CH]Cl, 3.620
C-C: [CH2]P(C)C + [CH2]C(Cl)P(C)C, 3.652
C-H: CP(C)CC[C](Cl)P(C)C + [H], 4.051
C-H: CP(C)[CH]CC(Cl)P(C)C + [H], 4.154
C-H: CP(C)C[CH]C(Cl)P(C)C + [H], 4.166
C-H: [CH2]P(C)CCC(Cl)P(C)C + [H], 4.227
C-H: [CH2]P(C)C(Cl)CCP(C)C + [H], 4.273

CP(C)CCC(Cl)S(C)(=O)=O

C-S: CP(C)CC[CH]Cl + C[S](=O)=O, 2.915
C-S: CP(C)CCC(Cl)[S](=O)=O + [CH3], 3.177
C-P: C[P]C + [CH2]CC(Cl)S(C)(=O)=O, 3.205
C-P: [CH3] + C[P]CCC(Cl)S(C)(=O)=O, 3.246
C-Cl: CP(C)CC[CH]S(C)(=O)=O + [Cl], 3.567
C-C: [CH2]P(C)C + [CH2]C(Cl)S(C)(=O)=O, 3.728
C-C: [CH2]CP(C)C + CS(=O)(=O)[CH]Cl, 3.867
C-H: CP(C)[CH]CC(Cl)S(C)(=O)=O + [H], 4.151
C-H: CP(C)CC[C](Cl)S(C)(=O)=O + [H], 4.193
C-H: CP(C)C[CH]C(Cl)S(C)(=O)=O + [H], 4.197
C-H: [CH2]P(C)CCC(Cl)S(C)(=O)=O + [H], 4.232
C-H: [CH2]S(=O)(=O)C(Cl)CCP(C)C + [H], 4.554

CP(C)CCC([SiH3])Cl

C-P: C[P]C + [CH2]CC([SiH3])Cl, 3.174
C-P: [CH3] + C[P]CCC([SiH3])Cl, 3.213
C-Cl: CP(C)CC[CH][SiH3] + [Cl], 3.523
C-Si: CP(C)CC[CH]Cl + [SiH3], 3.534
C-C: [CH2]CP(C)C + [SiH3][CH]Cl, 3.580
C-C: [CH2]P(C)C + [CH2]C([SiH3])Cl, 3.599
C-H: CP(C)CC[C]([SiH3])Cl + [H], 3.990
Si-H: CP(C)CCC([SiH2])Cl + [H], 4.002
C-H: CP(C)[CH]CC([SiH3])Cl + [H], 4.133
C-H: CP(C)C[CH]C([SiH3])Cl + [H], 4.139
C-H: [CH2]P(C)CCC([SiH3])Cl + [H], 4.233

CS(=O)(=O)C(Cl)CCc1ccc(N)cc1

C-S: C[S](=O)=O + Nc1ccc(CC[CH]Cl)cc1, 2.927
C-S: [CH3] + Nc1ccc(CCC(Cl)[S](=O)=O)cc1, 3.169
C-C: [CH2]C(Cl)S(C)(=O)=O + [CH2]c1ccc(N)cc1, 3.435
C-Cl: CS(=O)(=O)[CH]CCc1ccc(N)cc1 + [Cl], 3.569
C-H: CS(=O)(=O)C(Cl)C[CH]c1ccc(N)cc1 + [H], 3.874
N-H: CS(=O)(=O)C(Cl)CCc1ccc([NH])cc1 + [H], 3.939
C-C: CS(=O)(=O)[CH]Cl + [CH2]Cc1ccc(N)cc1, 3.994
C-H: CS(=O)(=O)[C](Cl)CCc1ccc(N)cc1 + [H], 4.174
C-H: CS(=O)(=O)C(Cl)[CH]Cc1ccc(N)cc1 + [H], 4.296
C-N: CS(=O)(=O)C(Cl)CCc1cc[c]cc1 + [NH2], 4.527
C-H: [CH2]S(=O)(=O)C(Cl)CCc1ccc(N)cc1 + [H], 4.553
C-C: [CH2]CC(Cl)S(C)(=O)=O + Nc1cc[c]cc1, 4.578
C-H: CS(=O)(=O)C(Cl)CCc1[c]cc(N)cc1 + [H], 4.877
C-H: CS(=O)(=O)C(Cl)CCc1c[c]c(N)cc1 + [H], 4.910

CS(=O)(=O)CCC(N)Cl

C-S: C[S](=O)=O + [CH2]CC(N)Cl, 3.124
C-S: [CH3] + NC(Cl)CC[S](=O)=O, 3.126
C-Cl: CS(=O)(=O)CC[CH]N + [Cl], 3.563
C-C: [CH2]CS(C)(=O)=O + N[CH]Cl, 3.764
C-N: CS(=O)(=O)CC[CH]Cl + [NH2], 3.899
C-C: [CH2]S(C)(=O)=O + [CH2]C(N)Cl, 4.027
C-H: CS(=O)(=O)CC[C](N)Cl + [H], 4.037
C-H: CS(=O)(=O)C[CH]C(N)Cl + [H], 4.268
C-H: CS(=O)(=O)[CH]CC(N)Cl + [H], 4.377
N-H: CS(=O)(=O)CCC([NH])Cl + [H], 4.502
C-H: [CH2]S(=O)(=O)CCC(N)Cl + [H], 4.546